**Conformers of CCOCOC(=O)c1ncco1 (computed, isolated molecules, atoms numbered as in the SMILES, hydrogens last, ±0.4 kJ/mol)**

conformer	shape	energy above the lowest (kJ/mol)
1	C1-C2-O3-C4 -176°; C2-O3-C4-O5 -68°; O3-C4-O5-C6 -86°; C4-O5-C6-O7 -7°; O5-C6-C8-N9 -6°	0.00
2	C1-C2-O3-C4 -176°; C2-O3-C4-O5 -70°; O3-C4-O5-C6 -179°; C4-O5-C6-O7 2°; O5-C6-C8-N9 3°	1.93
3	C1-C2-O3-C4 -171°; C2-O3-C4-O5 -76°; O3-C4-O5-C6 101°; C4-O5-C6-O7 1°; O5-C6-C8-N9 179°	3.45
4	C1-C2-O3-C4 98°; C2-O3-C4-O5 -69°; O3-C4-O5-C6 -175°; C4-O5-C6-O7 2°; O5-C6-C8-N9 5°	5.56
5	C1-C2-O3-C4 78°; C2-O3-C4-O5 71°; O3-C4-O5-C6 178°; C4-O5-C6-O7 -1°; O5-C6-C8-N9 -2°	7.10